## Torsional profiles (calculated, isolated molecules, the rest relaxed at each angle, atoms numbered as in the SMILES, hydrogens last, from a machine-learned potential, ±0.1 kcal/mol)

### C[S@@](=O)[C@@H]1CCOC1=O

C1-S2-C4-C5 angle (degrees),energy (kcal/mol)
0,10.4
30,9.4
60,5.7
90,5.0
120,4.9
150,3.0
180,0.3
210,0.9
240,2.6
270,1.7
300,2.6
330,6.6

### CC(S)=C=O

C1-C2-S3-H9 angle (degrees),energy (kcal/mol)
0,5.8
30,3.7
60,0.7
90,0.0
120,1.7
150,4.1
180,5.1
210,4.1
240,1.7
270,0.0
300,0.7
330,3.7